## Reaction enthalpies from bond strengths (calculated, isolated molecules, 298.15 K, bond dissociation enthalpies in kJ/mol, ±2 kJ/mol)

C=C(C)CC(N=O)P(C)C + ClCl → C=C(C)CC(Cl)(N=O)P(C)C + Cl: ΔH -116 kJ/mol
  broken: C-H in C=C(C)CC(N=O)P(C)C 281, Cl-Cl in ClCl 242
  formed: C-Cl in C=C(C)CC(Cl)(N=O)P(C)C 208, H-Cl in Cl 431